Electron affinities of radicals (calculated, isolated molecules, 298.15 K, machine-learned potential, ±0.03 eV)

radical	anion	electron affinity (eV)
N[C](C(N)=O)C(=O)O	NC(=O)[C-](N)C(=O)O	2.074
N#Cc1ccc(N[C](Br)C(=O)O)cc1	N#Cc1ccc(N[C-](Br)C(=O)O)cc1	2.511
N#Cc1ccc([N]C(CCl)C(=O)O)cc1	N#Cc1ccc([N-]C(CCl)C(=O)O)cc1	3.378
NC(=O)C(N)C([O])=O	NC(=O)C(N)C(=O)[O-]	4.253
N#Cc1ccc(NC(Br)C([O])=O)cc1	N#Cc1ccc(NC(Br)C(=O)[O-])cc1	4.703